**Bond strengths, calculated (isolated molecules, 298.15 K, machine-learned potential, ±0.02 eV)**

**CC(=O)CC1CCN=N1**

| bond | radicals formed | bond dissociation enthalpy (eV) |
| --- | --- | --- |
| C-H | CC(=O)CC1[CH]CN=N1 + hydrogen atom, [H] | 4.279 |
| C-H | [CH2]C(=O)CC1CCN=N1 + hydrogen atom, [H] | 4.179 |
| C-H | CC(=O)[CH]C1CCN=N1 + hydrogen atom, [H] | 4.056 |
| C-H | CC(=O)CC1C[CH]N=N1 + hydrogen atom, [H] | 3.721 |
| C-C | methyl radical, [CH3] + O=[C]CC1CCN=N1 | 3.703 |
| C-C | acetyl radical, C[C]=O + [CH2]C1CCN=N1 | 3.665 |
| C-H | CC(=O)C[C]1CCN=N1 + hydrogen atom, [H] | 3.626 |
| C-C | [CH2]C(C)=O + [CH]1CCN=N1 | 3.097 |

**C#Cc1coc(S)n1**

| bond | radicals formed | bond dissociation enthalpy (eV) |
| --- | --- | --- |
| C-C | [C]#C + Sc1n[c]co1 | 6.284 |
| C-H | [C]#Cc1coc(S)n1 + hydrogen atom, [H] | 5.653 |
| C-H | C#Cc1[c]oc(S)n1 + hydrogen atom, [H] | 5.314 |
| C-S | C#Cc1co[c]n1 + sulfanyl radical, [SH] | 4.077 |
| S-H | C#Cc1coc([S])n1 + hydrogen atom, [H] | 3.496 |